**Electron affinities of radicals, calculated (isolated molecules, 298.15 K, from a machine-learned potential, ±0.5 kcal/mol)**

radical: anion, electron affinity (kcal/mol)
- [NH]C(=O)C1CCN(C(N)=O)C1: [NH-]C(=O)C1CCN(C(N)=O)C1, 76.6
- NC(=O)[C]1CCN(C(N)=O)C1: NC(=O)[C-]1CCN(C(N)=O)C1, 41.6
- [NH]C(=O)N1CCC(C(N)=O)C1: [NH-]C(=O)N1CCC(C(N)=O)C1, 69.2
- [NH]CCC(=O)c1cccc([N+](=O)[O-])c1: [NH-]CCC(=O)c1cccc([N+](=O)[O-])c1, 37.6
- NC[CH]C(=O)c1cccc([N+](=O)[O-])c1: NC[CH-]C(=O)c1cccc([N+](=O)[O-])c1, 58.4
- [O]OC(=O)c1ccc(S)cc1: O=C(O[O-])c1ccc(S)cc1, 57.1
- O=C(OO)c1ccc([S])cc1: O=C(OO)c1ccc([S-])cc1, 70.8
- COC1C[CH]C(=O)C(Cl)C1: COC1C[CH-]C(=O)C(Cl)C1, 47.7
- COC1CCC(=O)[C](Cl)C1: COC1CCC(=O)[C-](Cl)C1, 46.4
- CC(C)(C)C1CCC(OC(F)(F)F)C[C]1C(N)=O: CC(C)(C)C1CCC(OC(F)(F)F)C[C-]1C(N)=O, 44.2
- CC(C)(C)C1CCC(OC(F)(F)F)CC1C([NH])=O: CC(C)(C)C1CCC(OC(F)(F)F)CC1C([NH-])=O, 78.7
- COC(=O)[C]1CCN(c2ccccc2)CC1: COC(=O)[C-]1CCN(c2ccccc2)CC1, 38.9
- COC(=O)C1CCCC(C(C)C)[N]1: COC(=O)C1CCCC(C(C)C)[N-]1, 29.8